## Calculated conformers (gas phase, atoms numbered as in the SMILES, hydrogens last, machine-learned potential, ±0.004 eV)

### FC(F)(F)O[C@H]1C[C@H](Cl)CS[C@H](/N=C/[C@H]2C[C@H]3CCN[C@@H]32)C1

conformer,shape,energy above the lowest (eV)
1,F1-C2-O5-C6 -177°; C2-O5-C6-C7 107°; S11-C12-N13-C14 120°; N13-C14-C15-C16 -102°,0.000
2,F1-C2-O5-C6 -57°; C2-O5-C6-C7 95°; S11-C12-N13-C14 0°; N13-C14-C15-C16 -105°,0.001
3,F1-C2-O5-C6 -61°; C2-O5-C6-C7 134°; S11-C12-N13-C14 111°; N13-C14-C15-C16 -18°,0.005
4,F1-C2-O5-C6 60°; C2-O5-C6-C7 116°; S11-C12-N13-C14 0°; N13-C14-C15-C16 128°,0.013
5,F1-C2-O5-C6 63°; C2-O5-C6-C7 92°; S11-C12-N13-C14 61°; N13-C14-C15-C16 -113°,0.049

### CCCSC(=O)CC=O

conformer,shape,energy above the lowest (eV)
1,C1-C2-C3-S4 180°; C2-C3-S4-C5 81°; C3-S4-C5-O6 0°; S4-C5-C7-C8 122°; C5-C7-C8-O9 -138°,0.000
2,C1-C2-C3-S4 180°; C2-C3-S4-C5 80°; C3-S4-C5-O6 2°; S4-C5-C7-C8 -124°; C5-C7-C8-O9 139°,0.002
3,C1-C2-C3-S4 66°; C2-C3-S4-C5 82°; C3-S4-C5-O6 2°; S4-C5-C7-C8 -124°; C5-C7-C8-O9 141°,0.011
4,C1-C2-C3-S4 179°; C2-C3-S4-C5 82°; C3-S4-C5-O6 -2°; S4-C5-C7-C8 150°; C5-C7-C8-O9 145°,0.039
5,C1-C2-C3-S4 66°; C2-C3-S4-C5 -99°; C3-S4-C5-O6 -1°; S4-C5-C7-C8 178°; C5-C7-C8-O9 -136°,0.057

### NS(=O)(=O)[C@]1(C(=O)CF)C[C@H](OC(F)(F)F)c2nsnc21

conformer,shape,energy above the lowest (eV)
1,H22-N1-S2-O3 -54°; N1-S2-C5-C6 -97°; S2-C5-C6-O7 -127°; C5-C6-C8-F9 12°; C10-C11-O12-C13 144°,0.000
2,H22-N1-S2-O3 141°; N1-S2-C5-C6 -177°; S2-C5-C6-O7 -133°; C5-C6-C8-F9 166°; C10-C11-O12-C13 98°,0.005
3,H22-N1-S2-O3 -8°; N1-S2-C5-C6 -173°; S2-C5-C6-O7 -138°; C5-C6-C8-F9 165°; C10-C11-O12-C13 143°,0.014
4,H22-N1-S2-O3 33°; N1-S2-C5-C6 -68°; S2-C5-C6-O7 -138°; C5-C6-C8-F9 169°; C10-C11-O12-C13 144°,0.041
5,H22-N1-S2-O3 -9°; N1-S2-C5-C6 63°; S2-C5-C6-O7 -132°; C5-C6-C8-F9 161°; C10-C11-O12-C13 93°,0.054

### NS(=O)(=O)[C@]1(C(=O)CF)C[C@@H](OC(F)(F)F)c2nsnc21

conformer,shape,energy above the lowest (eV)
1,H22-N1-S2-O3 7°; N1-S2-C5-C6 61°; S2-C5-C6-O7 -95°; C5-C6-C8-F9 -173°; C10-C11-O12-C13 -95°,0.000
2,H22-N1-S2-O3 8°; N1-S2-C5-C6 61°; S2-C5-C6-O7 -94°; C5-C6-C8-F9 -172°; C10-C11-O12-C13 -142°,0.007
3,H22-N1-S2-O3 20°; N1-S2-C5-C6 -72°; S2-C5-C6-O7 -128°; C5-C6-C8-F9 169°; C10-C11-O12-C13 -143°,0.034
4,H22-N1-S2-O3 17°; N1-S2-C5-C6 53°; S2-C5-C6-O7 -133°; C5-C6-C8-F9 -91°; C10-C11-O12-C13 -95°,0.051
5,H22-N1-S2-O3 17°; N1-S2-C5-C6 53°; S2-C5-C6-O7 -133°; C5-C6-C8-F9 -91°; C10-C11-O12-C13 -143°,0.056

### CC(=O)[C@H](NC(=O)c1ccccc1)C(C)C

conformer,shape,energy above the lowest (eV)
1,C1-C2-C4-N5 -175°; C2-C4-N5-C6 136°; C4-N5-C6-O7 10°; N5-C6-C8-C9 164°; C2-C4-C14-C15 59°,0.000
2,C1-C2-C4-N5 -174°; C2-C4-N5-C6 135°; C4-N5-C6-O7 13°; N5-C6-C8-C9 24°; C2-C4-C14-C15 59°,0.014
3,C1-C2-C4-N5 -171°; C2-C4-N5-C6 156°; C4-N5-C6-O7 5°; N5-C6-C8-C9 165°; C2-C4-C14-C15 -80°,0.061
4,C1-C2-C4-N5 -130°; C2-C4-N5-C6 65°; C4-N5-C6-O7 8°; N5-C6-C8-C9 161°; C2-C4-C14-C15 -178°,0.089

### O=C(O)[C@H]1COC[C@H]1CO

conformer,shape,energy above the lowest (eV)
1,O1-C2-O3-H11 0°; O1-C2-C4-C5 -47°; C7-C8-C9-O10 54°; C8-C9-O10-H20 75°; hydrogen bond O10-H···O1 1.95 Å,0.000
2,O1-C2-O3-H11 -2°; O1-C2-C4-C5 15°; C7-C8-C9-O10 69°; C8-C9-O10-H20 -48°; hydrogen bond O10-H···O6 2.12 Å,0.060
3,O1-C2-O3-H11 -2°; O1-C2-C4-C5 -39°; C7-C8-C9-O10 -175°; C8-C9-O10-H20 -91°; hydrogen bond O10-H···O1 2.13 Å,0.065
4,O1-C2-O3-H11 -5°; O1-C2-C4-C5 -21°; C7-C8-C9-O10 -178°; C8-C9-O10-H20 64°,0.132